Bond lengths and angles (computed, gas phase, atoms numbered as in the SMILES, hydrogens last)

CN(CS(=O)(=O)c1nnn(C)c1F)c1ccnnc1

bond: length (Å)
C1-N2: 1.457
N2-C3: 1.430
C3-S4: 1.811
S4=O5: 1.426
S4=O6: 1.433
S4-C7: 1.742
C7:N8: 1.362
N8:N9: 1.298
N9:N10: 1.356
N10-C11: 1.452
N10:C12: 1.335
C12-F13: 1.306
N2-C14: 1.381
C14:C15: 1.392
C15:C16: 1.386
C16:N17: 1.334
N17:N18: 1.332
N18:C19: 1.327
C12:C7: 1.374
C19:C14: 1.410

angle: value (degrees)
C1-N2-C3: 117.2
C1-N2-C14: 119.0
C3-N2-C14: 120.2
N2-C3-S4: 113.6
C3-S4-O5: 107.3
C3-S4-O6: 107.6
C3-S4-C7: 102.0
O5-S4-O6: 121.9
O5-S4-C7: 110.1
O6-S4-C7: 106.2
S4-C7-N8: 123.2
S4-C7-C12: 128.9
N8-C7-C12: 107.3
C7-N8-N9: 109.1

CN(CS(C)(=O)=O)[C@]1(C)O[C@@]1(C)NC(=O)N(C(=O)O)c1nnon1

bond: length (Å)
C1-N2: 1.459
N2-C3: 1.440
C3-S4: 1.799
S4-C5: 1.767
S4=O6: 1.433
S4=O7: 1.436
N2-C8: 1.433
C8-C9: 1.506
C8-O10: 1.431
O10-C11: 1.418
C11-C12: 1.498
C11-N13: 1.439
N13-C14: 1.337
C14=O15: 1.214
C14-N16: 1.437
N16-C17: 1.384
C17=O18: 1.205
C17-O19: 1.336
N16-C20: 1.399
C20:N21: 1.376
N21:N22: 1.250
N22:O23: 1.408
O23:N24: 1.344
C11-C8: 1.471
N24:C20: 1.296

angle: value (degrees)
C1-N2-C3: 114.3
C1-N2-C8: 113.7
C3-N2-C8: 110.8
N2-C3-S4: 110.3
C3-S4-C5: 101.6
C3-S4-O6: 109.1
C3-S4-O7: 108.5
C5-S4-O6: 108.1
C5-S4-O7: 108.2
O6-S4-O7: 119.8
N2-C8-C9: 117.1
N2-C8-O10: 114.4
N2-C8-C11: 116.1
C9-C8-O10: 114.1

CN(CS(C)(=O)=O)[C@]12CCCC[C@H]1CN2

bond: length (Å)
C1-N2: 1.462
N2-C3: 1.443
C3-S4: 1.787
S4-C5: 1.764
S4=O6: 1.437
S4=O7: 1.436
N2-C8: 1.464
C8-C9: 1.525
C9-C10: 1.525
C10-C11: 1.541
C11-C12: 1.537
C12-C13: 1.517
C13-C14: 1.542
C14-N15: 1.484
C13-C8: 1.562
N15-C8: 1.475

angle: value (degrees)
C1-N2-C3: 110.7
C1-N2-C8: 114.4
C3-N2-C8: 113.0
N2-C3-S4: 111.5
C3-S4-C5: 102.9
C3-S4-O6: 109.3
C3-S4-O7: 106.9
C5-S4-O6: 108.1
C5-S4-O7: 108.9
O6-S4-O7: 119.5
N2-C8-C9: 110.4
N2-C8-C13: 118.8
N2-C8-N15: 110.9
C9-C8-C13: 111.9

CN(CS(C)(=O)=O)c1ccc(Cl)cc1

bond: length (Å)
C1-N2: 1.453
N2-C3: 1.426
C3-S4: 1.811
S4-C5: 1.767
S4=O6: 1.435
S4=O7: 1.436
N2-C8: 1.397
C8:C9: 1.401
C9:C10: 1.390
C10:C11: 1.384
C11-Cl12: 1.730
C11:C13: 1.389
C13:C14: 1.385
C14:C8: 1.404

angle: value (degrees)
C1-N2-C3: 116.6
C1-N2-C8: 118.5
C3-N2-C8: 120.3
N2-C3-S4: 115.6
C3-S4-C5: 105.2
C3-S4-O6: 106.6
C3-S4-O7: 107.6
C5-S4-O6: 108.5
C5-S4-O7: 107.7
O6-S4-O7: 120.3
N2-C8-C9: 120.6
N2-C8-C14: 121.6
C9-C8-C14: 117.8
C8-C9-C10: 121.1

CN(CS(C)(=O)=O)c1ccncc1CNc1cccs1

bond: length (Å)
C1-N2: 1.460
N2-C3: 1.434
C3-S4: 1.813
S4-C5: 1.766
S4=O6: 1.435
S4=O7: 1.440
N2-C8: 1.409
C8:C9: 1.397
C9:C10: 1.387
C10:N11: 1.332
N11:C12: 1.333
C12:C13: 1.392
C13-C14: 1.500
C14-N15: 1.459
N15-C16: 1.379
C16:C17: 1.374
C17:C18: 1.423
C18:C19: 1.363
C19:S20: 1.723
C13:C8: 1.408
S20:C16: 1.733

angle: value (degrees)
C1-N2-C3: 114.2
C1-N2-C8: 116.8
C3-N2-C8: 120.8
N2-C3-S4: 113.2
C3-S4-C5: 102.8
C3-S4-O6: 108.5
C3-S4-O7: 108.0
C5-S4-O6: 109.1
C5-S4-O7: 108.0
O6-S4-O7: 119.2
N2-C8-C9: 120.0
N2-C8-C13: 123.2
C9-C8-C13: 116.7
C8-C9-C10: 120.0

CN(CS(C)(=O)=O)c1nc(N)cc([P@](C)CC=O)n1

bond: length (Å)
C1-N2: 1.456
N2-C3: 1.427
C3-S4: 1.801
S4-C5: 1.765
S4=O6: 1.436
S4=O7: 1.435
N2-C8: 1.368
C8:N9: 1.344
N9:C10: 1.329
C10-N11: 1.359
C10:C12: 1.407
C12:C13: 1.379
C13-P14: 1.830
P14-C15: 1.834
P14-C16: 1.860
C16-C17: 1.498
C17=O18: 1.209
C13:N19: 1.347
N19:C8: 1.334

angle: value (degrees)
C1-N2-C3: 119.6
C1-N2-C8: 119.5
C3-N2-C8: 120.8
N2-C3-S4: 113.5
C3-S4-C5: 104.2
C3-S4-O6: 107.9
C3-S4-O7: 106.9
C5-S4-O6: 107.8
C5-S4-O7: 108.9
O6-S4-O7: 120.1
N2-C8-N9: 117.1
N2-C8-N19: 116.1
N9-C8-N19: 126.8
C8-N9-C10: 116.1